# Bonds broken and formed (calculated, gas phase, 298.15 K, bond dissociation enthalpies in kJ/mol, machine-learned potential, ±3 kJ/mol)

O=C(NCCO)c1cccc(S)c1 + BrBr → O=C(NCBr)c1cccc(S)c1 + OCBr
Broken: C-C in O=C(NCCO)c1cccc(S)c1 342, Br-Br in BrBr 192
Formed: C-Br in O=C(NCBr)c1cccc(S)c1 267, C-Br in OCBr 287
ΔH = 534 - 554 = -20 kJ/mol

O=C(O)c1cccc(-c2ccccc2)n1 + F → O=C(O)F + c1ccc(-c2ccccn2)cc1
Broken: C-C in O=C(O)c1cccc(-c2ccccc2)n1 428, F-H in F 570
Formed: C-F in O=C(O)F 509, C-H in c1ccc(-c2ccccn2)cc1 447
ΔH = 998 - 956 = 42 kJ/mol

COC(=O)COC(=O)CCO + F → OCF + COC(=O)COC(C)=O
Broken: C-C in COC(=O)COC(=O)CCO 361, F-H in F 570
Formed: C-F in OCF 488, C-H in COC(=O)COC(C)=O 413
ΔH = 931 - 901 = 30 kJ/mol